## Geometry (computed, isolated molecules, Å, at the energy minimum)

44
C18H23OPS
H -0.493 1.222 -1.850
H 1.476 0.909 -0.298
H 1.069 -1.576 -3.765
H 5.065 -1.274 -0.114
C 1.345 -1.578 -2.710
S -1.631 3.865 1.726
H -1.151 -2.651 -0.516
H 1.616 0.026 2.321
C -3.309 0.294 1.112
H 0.506 3.884 0.603
H -1.337 -4.046 3.556
C -1.687 -3.476 2.731
C -2.566 -2.047 0.644
H 2.289 -1.596 2.062
C -3.101 1.639 1.365
H 0.722 -1.407 2.873
C 4.065 -0.946 -0.258
H 2.383 -1.897 -2.627
H 1.904 1.823 -2.503
C -0.942 -0.066 0.849
H 0.681 3.544 2.349
C 1.150 -0.180 -2.129
H 1.782 0.808 -3.942
C 1.552 -0.133 -0.625
H -4.320 -0.093 1.112
C -0.307 0.245 -2.300
H -0.538 0.314 -3.364
C -2.083 -2.842 1.785
C 2.934 -0.561 -0.426
H -3.652 -2.142 0.608
C 0.141 4.121 1.601
C -0.737 1.289 1.127
O -2.111 -2.566 -0.593
P 0.479 -1.187 0.502
C 1.372 -1.012 2.093
H -3.941 2.295 1.551
C -1.801 2.150 1.382
H 0.273 1.674 1.145
C 2.041 0.808 -2.883
H -1.000 -0.471 -1.859
H 3.094 0.545 -2.787
H 0.298 5.180 1.792
C -2.247 -0.574 0.857
H 0.720 -2.312 -2.201
SMILES: C#C[C@H](O)c1ccc(SC)cc1[P@](C)[C@@H](C#C)C(C)(C)C

44
C18H23OPS
H 3.551 0.817 -2.052
H 3.959 -0.577 -3.059
H -0.518 2.566 0.343
H 1.139 -1.115 0.114
H -0.867 -2.777 1.235
C -2.016 1.935 1.727
H -4.191 3.160 3.380
H 2.716 -2.796 -2.692
C -2.831 0.885 2.137
C 1.565 -0.343 -0.533
C 0.480 2.014 -1.885
C 3.155 -0.094 -2.503
H -3.522 1.001 2.959
H 4.275 -0.695 -0.078
S -1.985 3.525 2.472
H -3.415 -1.142 1.782
P 0.047 0.285 -1.461
H -0.442 2.546 -2.116
O -0.688 -2.644 0.300
H 3.399 -2.201 0.221
C 3.765 -1.530 -0.558
C -2.763 -0.335 1.473
H 1.162 -1.963 -2.778
C -3.031 -2.680 -0.146
H -1.539 -1.778 -1.293
C -1.067 0.523 -0.020
H 1.556 -2.939 -1.362
C 2.568 1.603 0.983
H 1.020 2.535 -1.095
C -4.036 -3.341 -0.065
H 2.963 2.373 1.598
C -1.789 -1.903 -0.238
H 1.097 2.003 -2.781
C 2.614 -1.045 -1.439
H -3.219 4.331 4.285
H -4.921 -3.925 -0.008
H 4.491 -2.076 -1.162
C 1.968 -2.257 -2.108
H -2.915 2.600 4.497
H 2.378 0.179 -3.218
C -1.895 -0.538 0.407
C -1.146 1.741 0.648
C 2.130 0.701 0.308
C -3.202 3.368 3.782
SMILES: C#C[C@H](O)c1ccc(SC)cc1[P@@](C)[C@H](C#C)C(C)(C)C

34
C15H10N6O2S
N 0.625 2.372 -0.622
N 3.121 0.305 1.549
C -2.948 2.954 -2.384
O 1.296 -0.441 -1.856
C -2.617 -0.718 -2.916
H 3.929 0.084 3.430
C -1.134 1.012 -2.479
H -0.389 -1.509 -1.822
H -1.796 0.091 -0.656
C -0.854 0.443 -1.086
C -0.608 -2.373 0.582
O -1.612 -0.052 -3.374
H -0.201 1.323 -2.939
C 1.312 -1.034 1.081
C 0.958 3.171 0.431
C -0.295 1.527 -0.226
N -3.491 -1.357 -2.497
C 0.111 -0.774 -1.191
H -3.681 3.722 -2.341
N 2.350 -1.216 3.229
C 0.447 -2.600 2.754
C 3.149 -0.280 2.778
C 0.288 -1.419 0.168
N 0.363 3.008 1.591
H -1.399 -2.682 -0.090
S -0.714 1.776 1.414
N 2.208 -0.081 0.710
H 1.710 3.935 0.314
H 1.856 0.041 -1.228
H 0.527 -3.030 3.741
C 1.387 -1.617 2.366
C -0.531 -2.962 1.869
C -2.110 2.092 -2.444
H -1.260 -3.711 2.145
SMILES: C#C[C@H](OC#N)[C@H](c1ncns1)[C@@H](O)c1cccc2ncnnc12